# Bond dissociation enthalpy by substituent (calculated, gas phase, 298.15 K, machine-learned potential, ±0.4 kcal/mol)

substituent: molecule, product, bond dissociation enthalpy (kcal/mol)
H: C=CC(C)(O)C#N, C=CC(C)([O])C#N + [H], 108.4
phenyl: C=CC(O)(C#N)Cc1ccccc1, C=CC([O])(C#N)Cc1ccccc1 + [H], 108.4
bromo: C=CC(O)(C#N)CBr, C=CC([O])(C#N)CBr + [H], 109.6
fluoro: C=CC(O)(C#N)CF, C=CC([O])(C#N)CF + [H], 109.9
nitro: C=CC(O)(C#N)C[N+](=O)[O-], C=CC([O])(C#N)C[N+](=O)[O-] + [H], 111.5

ethynyl: C#Cc1cncc(SC)c1, C#Cc1cn[c]c(SC)c1 + [H], 106.5
benzyl: CSc1cncc(Cc2ccccc2)c1, CSc1[c]ncc(Cc2ccccc2)c1 + [H], 106.6
methylthio: CSc1cncc(SC)c1, CSc1[c]ncc(SC)c1 + [H], 106.9
amino: CSc1cncc(N)c1, CSc1[c]ncc(N)c1 + [H], 107.2
nitro: CSc1cncc([N+](=O)[O-])c1, CSc1[c]ncc([N+](=O)[O-])c1 + [H], 107.5

4-nitrophenyl: O=[N+]([O-])c1ccc(CF)cc1, [CH2]c1ccc([N+](=O)[O-])cc1 + [F], 97.9
propynyl: CC#CCF, [CH2]C#CC + [F], 98.0
4-methylphenyl: Cc1ccc(CF)cc1, [CH2]c1ccc(C)cc1 + [F], 98.8
cyclobutyl: fluoromethylcyclobutane (FCC1CCC1), [F] + [CH2]C1CCC1, 112.2
fluoro: FCF, [F] + [CH2]F, 119.6